Calculated positions (Å), relaxed molecules. Atoms in no particular order

atom,x (Å),y (Å),z (Å)
N1,-2.603,3.206,-1.367
H2,2.471,-1.475,3.375
C3,-1.842,0.908,-1.455
H4,-3.756,1.504,-0.922
H5,-0.701,0.933,0.965
N6,2.777,-1.633,2.430
C7,0.035,-0.417,-0.530
C8,0.906,-0.257,1.723
C9,1.844,-1.262,1.459
C10,-2.772,1.810,-1.259
H11,0.883,0.203,2.703
H12,1.006,-1.872,-1.768
H13,3.139,-2.565,2.316
H14,2.591,-2.609,-0.037
C15,0.019,0.156,0.745
C16,-0.899,0.001,-1.587
C17,1.868,-1.835,0.189
C18,0.974,-1.414,-0.788
H19,-0.779,-0.497,-2.546
H20,-1.763,3.455,-1.867
H21,-3.400,3.661,-1.781

Bonds of each atom but hydrogen, with their lengths:
N1: C10 1.410, H20 1.009, H21 1.007
C3: C10 1.310, C16 1.315
N6: H2 1.006, C9 1.397, H13 1.006
C7: C15 1.398, C16 1.471, C18 1.394
C8: C9 1.400, H11 1.083, C15 1.383
C9: N6 1.397, C8 1.400, C17 1.393
C10: N1 1.410, C3 1.310, H4 1.084
C15: H5 1.082, C7 1.398, C8 1.383
C16: C3 1.315, C7 1.471, H19 1.087
C17: C9 1.393, H14 1.083, C18 1.390
C18: C7 1.394, H12 1.082, C17 1.390

Double bonds: C3=C10, C3=C16
Aromatic bonds: C7:C15, C7:C18, C8:C9, C8:C15, C9:C17, C17:C18

SMILES: NC=C=Cc1ccc(N)cc1

Atoms in the order of the SMILES: N1, C10, C3, C16, C7, C15, C8, C9, N6, C17, C18

---

atom,x (Å),y (Å),z (Å)
N1,-0.815,3.960,-1.280
C2,0.621,-3.599,1.333
H3,0.474,1.119,1.127
C4,-0.669,-3.829,0.873
C5,-0.450,3.098,-0.405
H6,-1.384,5.266,0.142
H7,2.308,-2.272,1.314
H8,-1.439,5.808,-1.432
H9,2.425,-0.257,0.169
C10,1.302,-2.446,0.954
C11,0.699,0.988,0.073
C12,0.705,-1.510,0.114
H13,1.604,-0.264,-1.383
H14,-2.280,-3.068,-0.328
H15,0.483,1.805,-1.862
C16,0.282,1.914,-0.802
H17,1.098,-4.315,1.987
H18,-0.690,3.228,0.655
C19,1.440,-0.256,-0.303
C20,-0.594,-1.746,-0.340
C21,-1.275,-2.897,0.034
N22,-1.572,5.017,-0.823
H23,-1.201,-4.723,1.166
H24,-1.072,-1.020,-0.984

Bonds of each atom but hydrogen, with their lengths:
N1: C5 1.281, N22 1.378
C2: C4 1.389, C10 1.392, H17 1.081
C4: C2 1.389, C21 1.393, H23 1.081
C5: N1 1.281, C16 1.448, H18 1.095
C10: C2 1.392, H7 1.083, C12 1.392
C11: H3 1.086, C16 1.341, C19 1.496
C12: C10 1.392, C19 1.512, C20 1.396
C16: C5 1.448, C11 1.341, H15 1.084
C19: H9 1.092, C11 1.496, C12 1.512, H13 1.092
C20: C12 1.396, C21 1.389, H24 1.082
C21: C4 1.393, H14 1.082, C20 1.389
N22: N1 1.378, H6 1.014, H8 1.007

Double bonds: N1=C5, C11=C16
Aromatic bonds: C2:C4, C2:C10, C4:C21, C10:C12, C12:C20, C20:C21

SMILES: N/N=C/C=C/Cc1ccccc1

Atoms in the order of the SMILES: N22, N1, C5, C16, C11, C19, C12, C20, C21, C4, C2, C10

---

atom,x (Å),y (Å),z (Å)
C1,0.462,-0.857,-0.498
C2,0.136,-0.024,0.686
C3,-0.544,1.532,2.862
C4,-0.050,-1.227,-2.943
C5,0.805,1.174,0.929
H6,0.975,2.893,2.228
H7,-1.999,0.043,3.341
O8,0.416,-2.330,-3.091
C9,-1.222,0.345,2.654
H10,1.602,1.475,0.264
H11,-1.234,-1.402,-4.372
C12,0.467,1.963,2.022
H13,-1.392,-1.363,1.376
C14,-0.873,-0.431,1.557
N15,1.662,-0.531,-1.253
C16,0.366,-0.284,-1.880
H17,0.199,-1.905,-0.426
O18,-1.018,-0.721,-3.723
F19,-0.875,2.289,3.921
H20,0.078,0.751,-1.998
H21,2.039,-1.385,-1.655

Bonds of each atom but hydrogen, with their lengths:
C1: C2 1.484, N15 1.455, C16 1.499, H17 1.083
C2: C1 1.484, C5 1.393, C14 1.394
C3: C9 1.383, C12 1.383, F19 1.343
C4: O8 1.207, C16 1.481, O18 1.342
C5: C2 1.393, H10 1.081, C12 1.390
O8: C4 1.207
C9: C3 1.383, H7 1.080, C14 1.388
C12: C3 1.383, C5 1.390, H6 1.080
C14: C2 1.394, C9 1.388, H13 1.082
N15: C1 1.455, C16 1.461, H21 1.016
C16: C1 1.499, C4 1.481, N15 1.461, H20 1.081
O18: C4 1.342, H11 0.965
F19: C3 1.343

Double bond: C4=O8
Aromatic bonds: C2:C5, C2:C14, C3:C9, C3:C12, C5:C12, C9:C14

SMILES: O=C(O)[C@@H]1N[C@H]1c1ccc(F)cc1

Atoms in the order of the SMILES: O8, C4, O18, C16, N15, C1, C2, C5, C12, C3, F19, C9, C14